**Computed isomers (isolated molecules, 298.15 K, from a machine-learned potential, ±1.7 kJ/mol)**

C5H9NO4:

| isomer | enthalpy above the lowest of these (kJ/mol) |
| --- | --- |
| CC(=O)O[C@H](C)C[N+](=O)[O-] | 42.0 |
| CC(C)(CC(=O)O)[N+](=O)[O-] | 0.0 |

C6H6N2O:

| isomer | enthalpy above the lowest of these (kJ/mol) |
| --- | --- |
| N#CC(C#N)C[C@H]1CO1 | 169.3 |
| Cc1oc(C#N)cc1N | 57.2 |
| C#Cn1ccc(OC)n1 | 286.5 |
| C#Cc1c[nH]c(CO)n1 | 151.5 |
| CCc1coc(C#N)n1 | 54.6 |
| [N-]=[N+]=CCc1ccco1 | 210.3 |
| CC(=O)c1cncnc1 | 0.0 |
| C#Cc1conc1NC | 289.7 |

C12H22FN2PS:

| isomer | enthalpy above the lowest of these (kJ/mol) |
| --- | --- |
| C[P@](CC(C)(C)C)[C@H](F)C(C)(C)c1cnns1 | 0.0 |
| C[P@](CC(C)(C)C)[C@@H](F)C(C)(C)c1cnns1 | 6.7 |